# Bond dissociation enthalpies, calculated (isolated molecules, 298.15 K, ±2 kJ/mol)

## C#CCOC(=O)COC

| bond | radicals formed | bond dissociation enthalpy (kJ/mol) |
| --- | --- | --- |
| C-O | C#C[CH2] + COCC([O])=O | 316 |
| C-O | C#CCOC([CH2])=O + methoxy radical (C[O]) | 331 |
| C-O | C#CCOC(=O)C[O] + methyl radical ([CH3]) | 356 |
| C-H | C#C[CH]OC(=O)COC + hydrogen atom ([H]) | 366 |
| C-H | C#CCOC(=O)[CH]OC + hydrogen atom ([H]) | 367 |
| C-C | C#CCO[C]=O + [CH2]OC | 368 |
| C-H | C#CCOC(=O)CO[CH2] + hydrogen atom ([H]) | 407 |
| C-O | C#CC[O] + COC[C]=O | 414 |
| C-C | [C]#C + [CH2]OC(=O)COC | 506 |
| C-H | [C]#CCOC(=O)COC + hydrogen atom ([H]) | 559 |

## CC(C)CC(=O)N=[N+]=[N-]

| bond | radicals formed | bond dissociation enthalpy (kJ/mol) |
| --- | --- | --- |
| C-N | CC(C)C[C]=O + [N]=[N+]=[N-] | 328 |
| C-C | isopropyl radical (C[CH]C) + [CH2]C(=O)N=[N+]=[N-] | 351 |
| C-C | methyl radical ([CH3]) + C[CH]CC(=O)N=[N+]=[N-] | 372 |
| C-C | [CH2]C(C)C + [N-]=[N+]=N[C]=O | 379 |
| C-H | CC(C)[CH]C(=O)N=[N+]=[N-] + hydrogen atom ([H]) | 389 |
| C-H | C[C](C)CC(=O)N=[N+]=[N-] + hydrogen atom ([H]) | 406 |
| C-H | [CH2]C(C)CC(=O)N=[N+]=[N-] + hydrogen atom ([H]) | 427 |